Computed conformers (gas phase, atoms numbered as in the SMILES, hydrogens last, from a machine-learned potential, ±0.004 eV)

CC(=O)[C@@H]1CC[C@H]2CCCC[C@H]21

conformer: shape | energy above the lowest (eV)
- 1: C1-C2-C4-C5 -74°; C6 on C7 equatorial; C4 on C12 axial | 0.000
- 2: C1-C2-C4-C5 -139°; C6 on C7 equatorial; C4 on C12 axial | 0.012
- 3: C1-C2-C4-C5 62°; C6 on C7 equatorial; C4 on C12 axial | 0.032
- 4: C1-C2-C4-C5 -166° | 0.137
- 5: C1-C2-C4-C5 -73° | 0.140

CC(=O)[C@@H]1CC[C@@H]2CCCN[C@@H]2CC1

- 1: C1-C2-C4-C5 -146°; C6 on C7 equatorial; C13 on C12 axial | 0.000
- 2: C1-C2-C4-C5 -86°; C6 on C7 axial; C13 on C12 equatorial | 0.002
- 3: C1-C2-C4-C5 -72°; C6 on C7 equatorial; C13 on C12 axial | 0.027
- 4: C1-C2-C4-C5 -85°; C6 on C7 equatorial; C13 on C12 axial | 0.030
- 5: C1-C2-C4-C5 53°; C6 on C7 axial; C13 on C12 equatorial | 0.037

CC(=O)[C@@H]1CC[C@H]2CCCN[C@@H]2CC1

- 1: C1-C2-C4-C5 -57°; C6 on C7 equatorial; C13 on C12 equatorial | 0.000
- 2: C1-C2-C4-C5 -147°; C6 on C7 equatorial; C13 on C12 equatorial | 0.006
- 3: C1-C2-C4-C5 83°; C6 on C7 equatorial; C13 on C12 equatorial | 0.055
- 4: C1-C2-C4-C5 -149°; C6 on C7 equatorial; C13 on C12 equatorial | 0.153
- 5: C1-C2-C4-C5 71°; C6 on C7 equatorial; C13 on C12 equatorial | 0.182

CC(=O)[C@@H]1CC[C@@H]2CCN[C@@H]2[C@@H]1N[C@@H]1C[C@@H]2CSC[C@@H]2N1

- 1: C1-C2-C4-C5 29°; C11-C12-N13-C14 71°; C12-N13-C14-C15 173°; hydrogen bond N13-H···O3 2.19 Å | 0.000
- 2: C1-C2-C4-C5 -76°; C11-C12-N13-C14 175°; C12-N13-C14-C15 74°; C2 on C4 axial; C8 on C7 equatorial; N10 on C11 axial; N13 on C12 equatorial; hydrogen bond N10-H···O3 2.00 Å | 0.000
- 3: C1-C2-C4-C5 -25°; C11-C12-N13-C14 174°; C12-N13-C14-C15 -156° | 0.010
- 4: C1-C2-C4-C5 -88°; C11-C12-N13-C14 -178°; C12-N13-C14-C15 -67°; C2 on C4 axial; C8 on C7 equatorial; N10 on C11 axial; N13 on C12 equatorial; hydrogen bond N10-H···O3 2.03 Å | 0.065
- 5: C1-C2-C4-C5 -157°; C11-C12-N13-C14 165°; C12-N13-C14-C15 -137°; hydrogen bond N21-H···O3 2.06 Å | 0.092

CC(=O)[C@@H]1CC[C@@H]2CCN[C@@H]2[C@H]1N[C@H]1C[C@H]2CSC[C@@H]2N1

- 1: C1-C2-C4-C5 -136°; C11-C12-N13-C14 -108°; C12-N13-C14-C15 -71°; hydrogen bond N21-H···N10 2.05 Å | 0.000
- 2: C1-C2-C4-C5 178°; C11-C12-N13-C14 -134°; C12-N13-C14-C15 176°; C2 on C4 axial; C8 on C7 equatorial; N10 on C11 axial; N13 on C12 axial | 0.046
- 3: C1-C2-C4-C5 71°; C11-C12-N13-C14 -82°; C12-N13-C14-C15 -180° | 0.076
- 4: C1-C2-C4-C5 -86°; C11-C12-N13-C14 -164°; C12-N13-C14-C15 144° | 0.082

CC(=O)[C@@H]1CC[C@@H]2CN[C@H](/C=N/O)C[C@H](C#Cc3cccnc3)[C@H]21

- 1: C1-C2-C4-C5 -98°; N9-C10-C11-N12 114°; C11-N12-O13-H39 -180° | 0.000
- 2: C1-C2-C4-C5 -98°; N9-C10-C11-N12 115°; C11-N12-O13-H39 180° | 0.019
- 3: C1-C2-C4-C5 -87°; N9-C10-C11-N12 -130°; C11-N12-O13-H39 -180° | 0.022
- 4: C1-C2-C4-C5 -87°; N9-C10-C11-N12 121°; C11-N12-O13-H39 -180° | 0.037
- 5: C1-C2-C4-C5 77°; N9-C10-C11-N12 7°; C11-N12-O13-H39 179°; hydrogen bond N9-H···N12 2.15 Å | 0.039